## Conformers (calculated, isolated molecules, atoms numbered as in the SMILES, hydrogens last, from a machine-learned potential, ±0.1 kcal/mol)

### CS(=O)(=O)C[C@H](O)Cc1ccccc1

conformer: shape, energy above the lowest (kcal/mol)
1: C1-S2-C5-C6 -77°; S2-C5-C6-O7 -72°; C5-C6-O7-H21 56°; C5-C6-C8-C9 -66°; C6-C8-C9-C10 105°; hydrogen bond O7-H···O4 2.02 Å, 0.00
2: C1-S2-C5-C6 170°; S2-C5-C6-O7 -74°; C5-C6-O7-H21 55°; C5-C6-C8-C9 -61°; C6-C8-C9-C10 109°; hydrogen bond O7-H···O4 2.03 Å, 0.62
3: C1-S2-C5-C6 74°; S2-C5-C6-O7 -72°; C5-C6-O7-H21 -176°; C5-C6-C8-C9 178°; C6-C8-C9-C10 -98°, 0.84
4: C1-S2-C5-C6 -73°; S2-C5-C6-O7 -67°; C5-C6-O7-H21 54°; C5-C6-C8-C9 -172°; C6-C8-C9-C10 -78°; hydrogen bond O7-H···O3 1.97 Å, 1.64
5: C1-S2-C5-C6 166°; S2-C5-C6-O7 -74°; C5-C6-O7-H21 59°; C5-C6-C8-C9 -174°; C6-C8-C9-C10 96°; hydrogen bond O7-H···O4 2.04 Å, 1.81

### CC(=O)O[C@](O)(C#N)C[S@](C)=O

1: C1-C2-O4-C5 -173°; C2-O4-C5-O6 173°; O4-C5-O6-H16 82°; O4-C5-C9-S10 -66°; C5-C9-S10-C11 75°; hydrogen bond O6-H···O12 1.76 Å, 0.00
2: C1-C2-O4-C5 178°; C2-O4-C5-O6 56°; O4-C5-O6-H16 -62°; O4-C5-C9-S10 -61°; C5-C9-S10-C11 -167°; hydrogen bond O6-H···O3 2.00 Å, 0.65
3: C1-C2-O4-C5 -174°; C2-O4-C5-O6 173°; O4-C5-O6-H16 158°; O4-C5-C9-S10 -178°; C5-C9-S10-C11 165°; hydrogen bond O6-H···O12 1.80 Å, 0.77
4: C1-C2-O4-C5 179°; C2-O4-C5-O6 58°; O4-C5-O6-H16 -65°; O4-C5-C9-S10 179°; C5-C9-S10-C11 -98°; hydrogen bond O6-H···O3 2.03 Å, 1.29

### CC(=O)O[C@](O)(C#N)C[S@@](C)=O

1: C1-C2-O4-C5 -177°; C2-O4-C5-O6 176°; O4-C5-O6-H16 77°; O4-C5-C9-S10 -50°; C5-C9-S10-C11 -165°; hydrogen bond O6-H···O12 1.84 Å, 0.00
2: C1-C2-O4-C5 -173°; C2-O4-C5-O6 64°; O4-C5-O6-H16 75°; O4-C5-C9-S10 -56°; C5-C9-S10-C11 -162°; hydrogen bond O6-H···O12 1.82 Å, 0.98
3: C1-C2-O4-C5 -170°; C2-O4-C5-O6 -60°; O4-C5-O6-H16 60°; O4-C5-C9-S10 43°; C5-C9-S10-C11 170°; hydrogen bond O6-H···O3 1.98 Å, 1.23
4: C1-C2-O4-C5 -176°; C2-O4-C5-O6 174°; O4-C5-O6-H16 119°; O4-C5-C9-S10 -152°; C5-C9-S10-C11 -57°; hydrogen bond O6-H···O12 1.73 Å, 1.50

### CCOc1nc2nc([C@H](O)C3CCC3)nc(NC(C)=O)c2o1

1: C1-C2-O3-C4 -81°; C2-O3-C4-N5 -1°; N7-C8-C9-O10 -168°; C8-C9-O10-H29 -10°; C8-C9-C11-C12 67°; hydrogen bond O10-H···N15 2.00 Å, 0.00
2: C1-C2-O3-C4 -81°; C2-O3-C4-N5 -1°; N7-C8-C9-O10 25°; C8-C9-O10-H29 -26°; C8-C9-C11-C12 -70°; hydrogen bond O10-H···N7 2.07 Å, 0.12
3: C1-C2-O3-C4 -80°; C2-O3-C4-N5 -2°; N7-C8-C9-O10 34°; C8-C9-O10-H29 -35°; C8-C9-C11-C12 -73°; hydrogen bond O10-H···N7 2.13 Å, 0.31
4: C1-C2-O3-C4 -81°; C2-O3-C4-N5 -2°; N7-C8-C9-O10 -154°; C8-C9-O10-H29 -29°; C8-C9-C11-C12 -172°; hydrogen bond O10-H···N15 2.09 Å, 0.53
5: C1-C2-O3-C4 180°; C2-O3-C4-N5 0°; N7-C8-C9-O10 -158°; C8-C9-O10-H29 -23°; C8-C9-C11-C12 -69°; hydrogen bond O10-H···N15 2.07 Å, 0.83

### C[S@](=O)[C@H]1O[C@H]1CO

1: C1-S2-C4-O5 47°; O5-C6-C7-O8 138°; C6-C7-O8-H16 -83°; hydrogen bond O8-H···O3 1.98 Å, 0.00
2: C1-S2-C4-O5 16°; O5-C6-C7-O8 39°; C6-C7-O8-H16 72°; hydrogen bond O8-H···O3 1.76 Å, 0.15
3: C1-S2-C4-O5 61°; O5-C6-C7-O8 -82°; C6-C7-O8-H16 73°, 2.24
4: C1-S2-C4-O5 -158°; O5-C6-C7-O8 155°; C6-C7-O8-H16 167°, 3.24
5: C1-S2-C4-O5 -157°; O5-C6-C7-O8 -78°; C6-C7-O8-H16 64°, 3.27

### C[S@](=O)[C@H]1O[C@@H]1CO

1: C1-S2-C4-O5 59°; O5-C6-C7-O8 -41°; C6-C7-O8-H16 56°, 0.00
2: C1-S2-C4-O5 58°; O5-C6-C7-O8 77°; C6-C7-O8-H16 -60°, 1.56
3: C1-S2-C4-O5 -159°; O5-C6-C7-O8 -41°; C6-C7-O8-H16 56°, 2.40
4: C1-S2-C4-O5 59°; O5-C6-C7-O8 -156°; C6-C7-O8-H16 -72°, 2.94
5: C1-S2-C4-O5 59°; O5-C6-C7-O8 -157°; C6-C7-O8-H16 -164°, 3.25